## Electron affinities of radicals (computed, gas phase, 298.15 K, from a machine-learned potential, ±0.5 kcal/mol)

radical: anion; electron affinity (kcal/mol)
[CH2]C(=O)CC(O)CBr: [CH2-]C(=O)CC(O)CBr; 60.3
CC(=O)[CH]C(O)CBr: CC(=O)[CH-]C(O)CBr; 58.0
CC(=O)CC([O])CBr: CC(=O)CC([O-])CBr; 64.2